Relaxed molecules, calculated positions (Å). Atoms in no particular order

atom x y z
H1 0.842 -2.492 0.753
O2 2.340 1.373 0.318
H3 0.990 -2.124 -0.981
H4 -1.947 -2.297 -0.473
O5 1.945 -0.829 0.305
O6 -0.490 1.800 1.584
O7 -1.955 -0.758 -1.761
H8 -0.749 -0.724 1.096
C9 -1.525 -1.326 -0.786
C10 -0.536 1.772 0.169
H11 0.391 2.089 1.836
C12 -0.402 -0.796 0.061
H13 -1.587 1.754 -0.115
C14 0.160 0.540 -0.385
H15 0.169 0.588 -1.477
C16 1.594 0.463 0.098
H17 -0.078 2.665 -0.256
C18 0.841 -1.698 0.014

Bonds of each atom but hydrogen, with their lengths:
O2: C16 1.197
O5: C16 1.355, C18 1.435
O6: C10 1.416, H11 0.961
O7: C9 1.208
C9: H4 1.104, O7 1.208, C12 1.503
C10: O6 1.416, H13 1.089, C14 1.520, H17 1.090
C12: H8 1.094, C9 1.503, C14 1.516, C18 1.537
C14: C10 1.520, C12 1.516, H15 1.093, C16 1.515
C16: O2 1.197, O5 1.355, C14 1.515
C18: H1 1.085, H3 1.093, O5 1.435, C12 1.537

Double bonds: O2=C16, O7=C9

SMILES: O=C[C@H]1COC(=O)[C@@H]1CO

Atoms in the order of the SMILES: O7, C9, C12, C18, O5, C16, O2, C14, C10, O6


atom x y z
C1 4.642 -4.220 2.573
C2 -1.763 2.250 -1.935
H3 1.200 0.739 -0.974
H4 5.245 -4.076 3.466
C5 1.244 -1.149 1.008
C6 -4.388 3.205 -2.208
H7 1.877 -0.926 0.159
O8 2.600 -3.884 3.767
H9 4.513 -5.290 2.427
C10 -3.309 4.037 -2.488
H11 -5.399 3.573 -2.311
H12 1.072 -2.316 2.786
C13 -0.372 1.795 -1.815
H14 -4.989 1.231 -1.615
C15 0.145 0.970 -0.880
N16 2.880 -2.702 1.853
C17 1.661 -2.042 1.922
C18 -0.545 0.431 0.272
C19 -2.011 3.560 -2.362
C20 -0.035 -0.488 1.124
C21 -4.157 1.893 -1.813
H22 -0.637 -0.772 1.980
H23 -2.688 0.387 -1.403
H24 -3.478 5.056 -2.808
H25 5.163 -3.803 1.714
H26 3.496 -2.503 1.086
C27 -2.857 1.417 -1.679
H28 -1.174 4.209 -2.584
C29 3.287 -3.603 2.807
H30 -1.530 0.824 0.487
H31 0.311 2.197 -2.555

Bonds of each atom but hydrogen, with their lengths:
C1: H4 1.087, H9 1.088, H25 1.088, C29 1.507
C2: C13 1.468, C19 1.400, C27 1.399
C5: H7 1.082, C17 1.344, C20 1.444
C6: C10 1.391, H11 1.081, C21 1.390
O8: C29 1.213
C10: C6 1.391, C19 1.389, H24 1.081
C13: C2 1.468, C15 1.350, H31 1.084
C15: H3 1.084, C13 1.350, C18 1.447
N16: C17 1.388, H26 1.004, C29 1.374
C17: C5 1.344, H12 1.081, N16 1.388
C18: C15 1.447, C20 1.353, H30 1.082
C19: C2 1.400, C10 1.389, H28 1.082
C20: C5 1.444, C18 1.353, H22 1.084
C21: C6 1.390, H14 1.082, C27 1.391
C27: C2 1.399, C21 1.391, H23 1.080
C29: C1 1.507, O8 1.213, N16 1.374

Double bonds: C5=C17, O8=C29, C13=C15, C18=C20
Aromatic bonds: C2:C19, C2:C27, C6:C10, C6:C21, C10:C19, C21:C27

SMILES: CC(=O)N/C=C/C=C\C=C/c1ccccc1

Atoms in the order of the SMILES: C1, C29, O8, N16, C17, C5, C20, C18, C15, C13, C2, C19, C10, C6, C21, C27


atom x y z
C1 2.011 0.413 1.997
C2 -1.708 -1.114 -2.464
H3 -0.091 0.580 2.840
C4 0.468 0.368 1.931
C5 2.008 1.082 0.604
H6 0.120 -0.568 1.499
C7 0.532 1.468 0.847
C8 -1.255 -2.529 -0.613
H9 2.540 -0.532 2.100
H10 -1.436 -3.570 -0.365
H11 2.356 1.100 2.768
H12 -1.462 1.589 0.045
H13 0.468 2.456 1.308
H14 -0.196 2.183 -1.047
C15 -0.438 1.415 -0.303
H16 -1.266 0.910 -2.623
O17 -0.357 0.133 -0.911
C18 -1.142 0.015 -2.024
H19 2.719 1.886 0.418
H20 -2.231 -1.074 -3.408
H21 -0.192 -2.304 -0.538
O22 -1.723 -2.365 -1.944
H23 -1.804 -1.883 0.070
H24 2.079 0.341 -0.189

Bonds of each atom but hydrogen, with their lengths:
C1: C4 1.545, C5 1.545, H9 1.088, H11 1.089
C2: C18 1.337, H20 1.080, O22 1.355
C4: C1 1.545, H3 1.088, H6 1.088, C7 1.546
C5: C1 1.545, C7 1.545, H19 1.089, H24 1.088
C7: C4 1.546, C5 1.545, H13 1.092, C15 1.505
C8: H10 1.085, H21 1.089, O22 1.420, H23 1.089
C15: C7 1.505, H12 1.095, H14 1.096, O17 1.421
O17: C15 1.421, C18 1.367
C18: C2 1.337, H16 1.084, O17 1.367
O22: C2 1.355, C8 1.420

Double bond: C2=C18

SMILES: CO/C=C\OCC1CCC1

Atoms in the order of the SMILES: C8, O22, C2, C18, O17, C15, C7, C5, C1, C4


atom x y z
H1 2.770 1.607 2.042
H2 3.940 0.472 1.371
H3 -1.405 -0.344 1.198
C4 -0.054 -1.608 0.364
H5 3.173 1.670 0.327
H6 -3.139 0.653 -0.644
O7 -1.120 1.257 -0.370
H8 -2.442 1.723 -1.969
C9 -1.122 -1.211 -0.590
C10 -1.091 0.132 -1.243
H11 -1.570 -1.992 -1.193
C12 1.029 -0.703 0.648
C13 -2.268 0.997 -1.187
C14 3.011 1.001 1.170
C15 1.932 0.062 0.884
H16 0.189 -2.659 0.435
N17 -1.424 -1.296 0.836
H18 -0.410 0.237 -2.079

Bonds of each atom but hydrogen, with their lengths:
C4: C9 1.486, C12 1.440, H16 1.081, N17 1.482
O7: C10 1.424, C13 1.433
C9: C4 1.486, C10 1.494, H11 1.084, N17 1.460
C10: O7 1.424, C9 1.494, C13 1.462, H18 1.083
C12: C4 1.440, C15 1.207
C13: H6 1.083, O7 1.433, H8 1.081, C10 1.462
C14: H1 1.089, H2 1.088, H5 1.088, C15 1.459
C15: C12 1.207, C14 1.459
N17: H3 1.019, C4 1.482, C9 1.460

Triple bond: C12#C15

SMILES: CC#C[C@H]1N[C@H]1[C@H]1CO1

Atoms in the order of the SMILES: C14, C15, C12, C4, N17, C9, C10, C13, O7